Conformers (calculated, isolated molecules, atoms numbered as in the SMILES, hydrogens last, ±0.4 kJ/mol)

C1C[C@H]2CC[C@@H]2CN1:

conformer: shape | ΔE (kJ/mol)
1: C4 on C3 equatorial; C5 on C6 equatorial | 0.00
2: differs in other angles | 17.34

C1C[C@H]2CC[C@H]2CS1:

conformer: shape; ΔE (kJ/mol)
1: differs in other angles; 0.00
2: differs in other angles; 5.89
3: differs in other angles; 9.15
4: differs in other angles; 18.33

C1C[C@H]2CC[C@H]2S[C@@H]1COc1nnsn1:

conformer: shape | ΔE (kJ/mol)
1: S7-C8-C9-O10 177°; C8-C9-O10-C11 -77°; C9-O10-C11-N12 -4°; C4 on C3 axial; C5 on C6 axial; C9 on C8 equatorial | 0.00
2: S7-C8-C9-O10 -178°; C8-C9-O10-C11 -78°; C9-O10-C11-N12 178° | 1.31
3: S7-C8-C9-O10 -177°; C8-C9-O10-C11 -77°; C9-O10-C11-N12 -2° | 4.92
4: S7-C8-C9-O10 176°; C8-C9-O10-C11 178°; C9-O10-C11-N12 0° | 5.42
5: S7-C8-C9-O10 -66°; C8-C9-O10-C11 179°; C9-O10-C11-N12 -1° | 6.39

C1C[C@H]2CC[C@@H]2S[C@H]1COc1nnsn1:

1: S7-C8-C9-O10 -173°; C8-C9-O10-C11 -180°; C9-O10-C11-N12 -178°; C4 on C3 equatorial; C5 on C6 equatorial; C9 on C8 axial | 0.00
2: S7-C8-C9-O10 180°; C8-C9-O10-C11 79°; C9-O10-C11-N12 -177°; C4 on C3 equatorial; C5 on C6 equatorial; C9 on C8 axial | 0.14
3: S7-C8-C9-O10 -174°; C8-C9-O10-C11 -178°; C9-O10-C11-N12 2°; C4 on C3 equatorial; C5 on C6 equatorial; C9 on C8 axial | 4.10
4: S7-C8-C9-O10 70°; C8-C9-O10-C11 -177°; C9-O10-C11-N12 180°; C4 on C3 equatorial; C5 on C6 equatorial; C9 on C8 axial | 4.14
5: S7-C8-C9-O10 -170°; C8-C9-O10-C11 -108°; C9-O10-C11-N12 -2°; C4 on C3 equatorial; C5 on C6 equatorial; C9 on C8 axial | 4.77

C1C[C@H]2CC[C@@H]2S[C@@H]1COc1nnsn1:

1: S7-C8-C9-O10 171°; C8-C9-O10-C11 178°; C9-O10-C11-N12 -179°; C4 on C3 equatorial; C5 on C6 equatorial; C9 on C8 equatorial | 0.00
2: S7-C8-C9-O10 175°; C8-C9-O10-C11 -80°; C9-O10-C11-N12 179°; C4 on C3 equatorial; C5 on C6 equatorial; C9 on C8 equatorial | 0.48
3: S7-C8-C9-O10 50°; C8-C9-O10-C11 72°; C9-O10-C11-N12 -177°; C4 on C3 equatorial; C5 on C6 equatorial; C9 on C8 equatorial | 2.87
4: S7-C8-C9-O10 171°; C8-C9-O10-C11 179°; C9-O10-C11-N12 1°; C4 on C3 equatorial; C5 on C6 equatorial; C9 on C8 equatorial | 4.49

C1C[C@H]2CC[C@]3(Cc4nnns4)NCC[C@]23C1:

1: C5-C6-C7-C8 178°; C6-C7-C8-N9 -140° | 0.00
2: C5-C6-C7-C8 -61°; C6-C7-C8-N9 127° | 10.24
3: C5-C6-C7-C8 -61°; C6-C7-C8-N9 -73° | 11.69